Computed geometry of O=[N+]([O-])C/C=N/CC1CC1, C6H10N2O2 (gas phase, Å, at the energy minimum)

20
O=[N+]([O-])C/C=N/CC1CC1
H 3.1917 0.7495 -0.8319
H -2.6279 -1.2353 1.1955
O -4.1324 0.2218 0.0297
H 0.8844 0.1281 -2.8108
C 1.5501 -0.7405 -0.8750
H 0.8095 1.2786 -1.4028
C 1.2368 0.3789 -1.8227
N -3.2268 0.7076 0.6834
H -2.6119 -0.0228 2.5156
H 3.2786 -0.4099 -2.2311
C -0.9151 0.0557 1.2047
C 1.2344 -0.5531 0.5826
H -0.5722 1.0826 1.3525
H 1.4102 -1.7459 -1.2453
H 1.8471 -1.2222 1.1879
O -2.9645 1.8989 0.7614
N -0.1595 -0.8884 0.8332
C -2.3618 -0.2238 1.4750
C 2.6669 0.0603 -1.4773
H 1.4624 0.4802 0.8754

Rotational constants (GHz): 2.823, 0.569, 0.527